Reaction energies (calculated, gas phase, 298.15 K, ±3 kJ/mol):

reaction: type; ΔH (kJ/mol); Gibbs energy of reaction (kJ/mol)
- NC(=O)CNC(=O)C(N)C=O + chlorine, ClCl = NC(=O)CNC(=O)C(N)(Cl)C=O + hydrogen chloride, Cl: chlorination of a saturated carbon; -116; -113
- NC(=O)CNC(=O)C(N)C=O + hydroxylamine, NO = NC(=O)CNC(=O)C(N)C=NO + water, O: oxime formation; -49; -43
- NC(=O)CNC(=O)C(N)C=O + water, O = NC(C=O)C(=O)O + NCC(N)=O: hydrolysis of the C(=O)-N bond; 37; 29
- NC(=O)CNC(=O)C(N)C=O + methane, C = acetamide, CC(N)=O + CNC(=O)C(N)C=O: exchange of groups with methane; 22; 3
- NC(=O)CNC(=O)C(N)CCl + chlorine, ClCl = NC(=O)C(Cl)NC(=O)C(N)CCl + hydrogen chloride, Cl: chlorination of a saturated carbon; -113; -114
- NC(=O)CNC(=O)C(N)CCl + water, O = NC(CCl)C(=O)O + NCC(N)=O: hydrolysis of the C(=O)-N bond; 40; 31
- NC(=O)CNC(=O)C(N)CCl + methane, C = CC(N)CCl + NC(=O)CNC=O: exchange of groups with methane; 43; 31
- NC(=O)CNC(=O)C(N)CCl + methane, C = CC(N)C(=O)NCC(N)=O + chloromethane, CCl: exchange of groups with methane; 20; 11
- NC(=O)CNC(=O)C(N)CO + chlorine, ClCl = NC(=O)CNC(=O)C(N)(Cl)CO + hydrogen chloride, Cl: chlorination of a saturated carbon; -139; -135
- NC(=O)CNC(=O)C(N)CO + water, O = ammonia, N + NC(CO)C(=O)NCC(=O)O: hydrolysis of the C(=O)-N bond; 14; 14
- NC(=O)CNC(=O)C(N)CO + chlorine, ClCl = NC(=O)C(Cl)NC(=O)C(N)CO + hydrogen chloride, Cl: chlorination of a saturated carbon; -115; -115
- NC(=O)CNC(=O)C(N)CO = NC(=O)CNC(=O)C(N)C=O + hydrogen, [H][H]: loss of hydrogen from the alcohol; 79; 40
- NC(=O)CNC(=O)C(N)Cc1ccccc1 + chlorine, ClCl = NC(=O)CNC(=O)C(N)Cc1ccc(Cl)cc1 + hydrogen chloride, Cl: chlorination of the aromatic ring; -121; -118
- NC(=O)CNC(=O)C(N)Cc1ccccc1 + chlorine, ClCl = NC(=O)CNC(=O)C(N)Cc1ccccc1Cl + hydrogen chloride, Cl: chlorination of the aromatic ring; -120; -118
- NC(=O)CNC(=O)C(N)Cc1ccccc1 + water, O = ammonia, N + NC(Cc1ccccc1)C(=O)NCC(=O)O: hydrolysis of the C(=O)-N bond; 14; 15
- NC(=O)CNC(=O)C(N)Cc1ccccc1 + methane, C = CC(=O)NCC(N)=O + NCCc1ccccc1: exchange of groups with methane; 35; 17
- NC(=O)CNC(=O)C(N)Cl + water, O = NC(=O)CNC(=O)C(N)O + hydrogen chloride, Cl: exchange of chlorine for hydroxyl; -5; -2
- NC(=O)CNC(=O)C(N)Cl + water, O = ammonia, N + NC(Cl)C(=O)NCC(=O)O: hydrolysis of the C(=O)-N bond; 8; 7
- NC(=O)CNC(=O)C(N)Cl + methane, C = CC(N)Cl + NC(=O)CNC=O: exchange of groups with methane; 20; 11
- NC(=O)CNC(=O)C(N)Cl + chlorine, ClCl = NC(=O)CNC(=O)C(N)(Cl)Cl + hydrogen chloride, Cl: chlorination of a saturated carbon; -110; -106
- NC(=O)CNC(=O)C(N)F + chlorine, ClCl = NC(=O)C(Cl)NC(=O)C(N)F + hydrogen chloride, Cl: chlorination of a saturated carbon; -115; -114
- NC(=O)CNC(=O)C(N)F + methane, C = CC(=O)NCC(N)=O + NCF: exchange of groups with methane; 9; -3
- NC(=O)CNC(=O)C(N)F + methane, C = CCNC(=O)C(N)F + formamide, NC=O: exchange of groups with methane; 38; 25
- NC(=O)CNC(=O)C(N)F + chlorine, ClCl = NC(=O)CNC(=O)C(N)(F)Cl + hydrogen chloride, Cl: chlorination of a saturated carbon; -129; -125
- NC(=O)CNC(=O)C(N)O + water, O = ammonia, N + NC(O)C(=O)NCC(=O)O: hydrolysis of the C(=O)-N bond; 12; 10
- NC(=O)CNC(=O)C(N)O + water, O = NC(O)C(=O)O + NCC(N)=O: hydrolysis of the C(=O)-N bond; 41; 34
- NC(=O)CNC(=O)C(N)O + chlorine, ClCl = NC(=O)CNC(=O)C(N)(O)Cl + hydrogen chloride, Cl: chlorination of a saturated carbon; -127; -125
- NC(=O)CNC(=O)C(N)O + methane, C = acetamide, CC(N)=O + CNC(=O)C(N)O: exchange of groups with methane; 21; 2
- NC(=O)CNC(=O)C(N)Oc1ccccc1 + methane, C = CCNC(=O)C(N)Oc1ccccc1 + formamide, NC=O: exchange of groups with methane; 38; 25
- NC(=O)CNC(=O)C(N)Oc1ccccc1 + chlorine, ClCl = NC(=O)CNC(=O)C(N)Oc1cccc(Cl)c1 + hydrogen chloride, Cl: chlorination of the aromatic ring; -122; -119
- NC(=O)CNC(=O)C(N)Oc1ccccc1 + chlorine, ClCl = NC(=O)CNC(=O)C(N)(Cl)Oc1ccccc1 + hydrogen chloride, Cl: chlorination of a saturated carbon; -125; -118
- NC(=O)CNC(=O)C(N)Oc1ccccc1 + chlorine, ClCl = NC(=O)CNC(=O)C(N)Oc1ccccc1Cl + hydrogen chloride, Cl: chlorination of the aromatic ring; -122; -118